## Calculated tautomers (isolated molecules, 298.15 K, from a machine-learned potential, ±0.4 kcal/mol)

{"tautomer_a": "CC(O)=C(O)C1CCC1", "tautomer_b": "CC(=O)C(O)C1CCC1", "delta_h_a_to_b_kcal_per_mol": -10.6, "delta_g_a_to_b_kcal_per_mol": -10.5}
{"tautomer_a": "CC(O)C(O)=C1CCC1", "tautomer_b": "CC(=O)C(O)C1CCC1", "delta_h_a_to_b_kcal_per_mol": -14.2, "delta_g_a_to_b_kcal_per_mol": -13.8}
{"tautomer_a": "CC(O)C(=O)C1CCC1", "tautomer_b": "CC(=O)C(O)C1CCC1", "delta_h_a_to_b_kcal_per_mol": -0.8, "delta_g_a_to_b_kcal_per_mol": -0.9}
{"tautomer_a": "C=C(O)C(O)C1CCC1", "tautomer_b": "CC(=O)C(O)C1CCC1", "delta_h_a_to_b_kcal_per_mol": -14.0, "delta_g_a_to_b_kcal_per_mol": -14.4}
{"tautomer_a": "CC(O)C(=O)C1CO1", "tautomer_b": "CC(=O)C(O)C1CO1", "delta_h_a_to_b_kcal_per_mol": -2.3, "delta_g_a_to_b_kcal_per_mol": -2.8}
{"tautomer_a": "CC(O)C(O)=C1CO1", "tautomer_b": "CC(=O)C(O)C1CO1", "delta_h_a_to_b_kcal_per_mol": -24.1, "delta_g_a_to_b_kcal_per_mol": -24.0}
{"tautomer_a": "C=C(O)C(O)C1CO1", "tautomer_b": "CC(=O)C(O)C1CO1", "delta_h_a_to_b_kcal_per_mol": -11.8, "delta_g_a_to_b_kcal_per_mol": -12.8}
{"tautomer_a": "CC(O)=C(O)C1CO1", "tautomer_b": "CC(=O)C(O)C1CO1", "delta_h_a_to_b_kcal_per_mol": -7.2, "delta_g_a_to_b_kcal_per_mol": -7.8}
{"tautomer_a": "CC(O)C(=O)CN", "tautomer_b": "CC(=O)C(O)CN", "delta_h_a_to_b_kcal_per_mol": -2.6, "delta_g_a_to_b_kcal_per_mol": -1.7}
{"tautomer_a": "CC(O)C(O)C=N", "tautomer_b": "CC(=O)C(O)CN", "delta_h_a_to_b_kcal_per_mol": -8.5, "delta_g_a_to_b_kcal_per_mol": -8.8}
{"tautomer_a": "CC(O)C(O)=CN", "tautomer_b": "CC(=O)C(O)CN", "delta_h_a_to_b_kcal_per_mol": -9.9, "delta_g_a_to_b_kcal_per_mol": -9.6}
{"tautomer_a": "CC(O)=C(O)CN", "tautomer_b": "CC(=O)C(O)CN", "delta_h_a_to_b_kcal_per_mol": -9.0, "delta_g_a_to_b_kcal_per_mol": -8.9}